**Geometry (computed, isolated molecules, Å, at the energy minimum)**

36
C12H21NS2
H -2.183 1.676 -1.749
H -0.020 -1.204 -1.381
H -0.271 -0.110 2.246
C 1.482 0.717 -0.643
H 1.539 -2.198 0.996
S 0.982 1.932 2.272
H 3.236 -2.112 -0.756
H 1.122 -3.115 -0.450
C 0.286 0.199 0.173
S -3.064 -0.412 -1.304
H -0.019 2.936 -0.421
H 3.510 0.201 -1.119
C 2.712 -0.164 -0.473
H 1.207 0.735 -1.701
C 0.065 -1.260 -0.292
H -0.989 0.475 -2.188
C 0.584 0.269 1.682
H -3.121 -2.610 -0.573
H 1.447 -0.332 1.961
H -1.719 0.692 0.704
H -1.729 3.044 -0.037
H -0.986 -2.971 0.499
C -0.802 2.520 0.214
C 1.314 -2.107 -0.078
H -1.848 -2.431 -1.776
C -1.004 1.026 -0.055
C -2.278 -1.988 -0.877
C -0.497 2.786 1.682
H -1.616 -1.457 1.108
H 1.743 1.731 -0.344
H 3.075 -0.081 0.562
C -1.214 -1.939 0.216
H -0.317 3.844 1.864
N 2.410 -1.539 -0.853
H -1.348 2.479 2.294
C -1.688 0.767 -1.404
SMILES: C1C[C@@]23CSCC[C@H]2CSCC[C@@H]3CN1

36
C12H21NS2
H -1.461 -2.199 1.808
H 1.483 1.721 0.547
H -1.496 -2.868 -0.700
H 0.297 1.280 -3.477
H 0.220 -1.836 1.604
H -1.355 0.998 3.484
H 2.211 -0.073 -2.730
H 1.437 0.187 1.410
H 1.887 -1.395 0.356
H -1.517 2.042 -0.167
H 0.024 -0.774 -1.920
C -0.862 1.506 -0.848
H -2.596 -0.440 2.137
H -0.492 2.505 1.761
C 1.692 0.554 -2.000
H 2.455 0.968 -1.337
C 1.591 -1.537 -0.680
H -2.429 1.088 1.286
H -1.928 -0.716 -0.238
C -1.169 -0.524 0.531
C -0.081 0.385 -0.121
C 0.747 -0.363 -1.204
C -0.685 -3.007 0.017
H 1.733 2.288 -3.290
H -0.837 -3.973 0.496
C -1.868 0.226 1.673
C 0.818 0.974 0.979
S 0.130 2.786 -1.633
C 0.032 1.605 2.118
H 0.721 1.922 2.900
N -0.886 0.618 2.673
C -0.723 -1.898 1.062
S 0.880 -3.179 -0.884
H 2.517 -1.604 -1.253
H -1.497 1.050 -1.613
C 1.007 1.681 -2.750
SMILES: C1C[C@@]23CSCC[C@H]2CSCC[C@H]3CN1

24
C10H11NO2
H 1.368 -1.692 -1.223
H -0.360 0.489 -2.161
C 1.859 2.659 1.034
H -3.075 -1.814 1.270
C 1.759 -1.642 -0.208
C -2.915 -1.289 -0.807
O -0.471 2.422 0.637
O 2.979 0.248 0.563
H -0.939 -0.716 1.892
C -2.481 -1.320 0.514
H 2.594 2.647 0.234
H 1.066 -2.185 0.431
C -0.956 -0.029 -1.422
C 1.905 -0.210 0.242
H 2.335 2.200 1.896
C -2.154 -0.640 -1.773
C 0.623 1.906 0.643
H -2.494 -0.606 -2.798
H -3.846 -1.764 -1.081
H 1.546 3.673 1.259
C -0.522 -0.076 -0.105
N 0.724 0.544 0.260
H 2.743 -2.096 -0.165
C -1.284 -0.709 0.868
SMILES: CC(=O)N(C(C)=O)c1ccccc1